Enthalpies of isomers (calculated, gas phase, 298.15 K, machine-learned potential, ±0.018 eV):

**C6H10N2S**

isomer               relative enthalpy (eV)
CS[C@@H]1CCN(C#N)C1  0.947
CCc1nc(SC)c[nH]1     0.066
CCc1csc(CN)n1        0.115
C#CNC(=S)NC(C)C      1.672
NCc1cscc1CN          0.440
CC(C)c1c[nH]c(S)n1   0.000

**C8H11Cl**

isomer                     relative enthalpy (eV)
C=CC/C=C/C(=C)CCl          0.332
C/C=C/C=C/C=C/CCl          0.000
C=C/C(=C/CCl)C1CC1         0.610
C#C[C@@H]1CCC[C@@H](Cl)C1  0.024

**C14H29N3O3Si**

isomer                                                 relative enthalpy (eV)
CNC[Si@@](C)(CN)[C@@]1(CC(=O)OC)C[C@H]2CCCN[C@H]2O1    0.013
CNC[Si@@](C)(CN)[C@]1(CC(=O)OC)C[C@@H]2CCCN[C@H]2O1    0.000
CNC[Si@@](C)(CN)[C@@]1(CC(=O)OC)C[C@@H]2CCCN[C@@H]2O1  0.016
CNC[Si@@](C)(CN)[C@@]1(CC(=O)OC)C[C@@H]2CCCN[C@H]2O1   0.022

**C9H6FNO**

isomer               relative enthalpy (eV)
Fc1cc(-c2ccccc2)no1  1.975
Oc1ccc2ccc(F)nc2c1   0.000
Fc1ccc(-c2ccncc2)o1  1.297